Computed electron affinities of radicals (gas phase, 298.15 K, machine-learned potential, ±1.8 kJ/mol)

radical,anion,electron affinity (kJ/mol)
O=C(O)[N]C(=O)O,O=C(O)[N-]C(=O)O,422
[O]C(=O)NC(=O)O,O=C([O-])NC(=O)O,465